Conformers of C[C@H]1CCCC[C@H]1C (computed, isolated molecules, atoms numbered as in the SMILES, hydrogens last, ±0.1 kcal/mol):

{"conformer": "1", "shape": "C1 on C2 axial; C8 on C7 equatorial", "delta_e_kcal_per_mol": 0.00}
{"conformer": "2", "shape": "differs in other angles", "delta_e_kcal_per_mol": 5.32}
{"conformer": "3", "shape": "differs in other angles", "delta_e_kcal_per_mol": 7.41}